## Geometry and vibrations, calculated (isolated molecules, Å, at the energy minimum)

### O=C(/C=C(/O)CCl)CCCO, C7H11ClO3

Harmonic vibrations (cm^-1): 20, 35, 86, 111, 162, 174, 188, 215, 284, 316, 329, 405, 503, 514, 540, 564, 588, 619, 743, 764, 810, 848, 868, 875, 927, 957, 969, 1051, 1066, 1108, 1146, 1188, 1202, 1227, 1256, 1292, 1295, 1338, 1356, 1388, 1414, 1442, 1449, 1459, 1484, 1499, 1516, 1634, 1713, 3015, 3038, 3066, 3089, 3102, 3123, 3124, 3179, 3202, 3685, 3744
Zero-point energy: 111.9 kcal/mol
Entropy at 298.15 K (vibrations below 60 cm^-1 counted as 60): 453.4 J/(mol K)
Rotational constants (GHz): 1.928, 0.411, 0.368

22
O=C(/C=C(/O)CCl)CCCO
O -1.7170 -0.2947 -3.0761
H 0.2135 1.6807 1.3773
C -0.1593 -0.4843 -1.3790
H 3.1244 0.8279 1.0939
Cl -4.1858 -0.5509 -1.6538
H 0.6017 -0.3329 -2.1308
C 0.2416 -0.6812 0.0030
H -2.5846 0.0589 -0.0368
H 1.9125 -1.2560 1.1538
C 2.0963 0.8482 0.7318
O -0.5680 -0.8775 0.9110
H 0.4043 -0.1447 2.6062
H 2.3121 -0.8945 -0.5320
C -2.6043 -0.6813 -0.8283
H -2.5556 -1.6621 -0.3686
O 1.0120 0.5424 2.9051
C -1.4496 -0.4789 -1.7811
H 2.0672 1.5103 -0.1370
H -2.6771 -0.3045 -3.1997
C 1.7127 -0.5825 0.3225
H 1.6192 2.3367 2.2074
C 1.1839 1.4209 1.8112

### O=C(/C=C(\O)CCl)CCCO, C7H11ClO3

Harmonic vibrations (cm^-1): 25, 46, 71, 96, 119, 155, 172, 205, 253, 277, 339, 379, 432, 474, 506, 533, 612, 696, 802, 812, 831, 878, 937, 944, 947, 955, 967, 1074, 1082, 1104, 1148, 1187, 1204, 1216, 1246, 1275, 1300, 1327, 1387, 1402, 1413, 1448, 1458, 1460, 1475, 1479, 1536, 1657, 1703, 3024, 3039, 3057, 3077, 3087, 3090, 3110, 3146, 3172, 3243, 3864
Zero-point energy: 111.4 kcal/mol
Entropy at 298.15 K (vibrations below 60 cm^-1 counted as 60): 463.9 J/(mol K)
Rotational constants (GHz): 1.834, 0.374, 0.338

22
O=C(/C=C(\O)CCl)CCCO
C 0.2737 1.1154 0.9418
C -0.4234 0.0827 0.2006
H -2.1669 -1.2125 -1.4552
C 0.5332 0.9465 2.2602
H 0.6407 2.1104 4.0252
H 1.4252 -2.1974 -3.0293
H -0.8284 -2.8101 -2.7124
H -1.3357 1.2097 -1.3188
C -0.6837 0.3338 -1.2626
H -0.2827 -0.7231 2.2826
O 0.7671 -1.5045 -2.9673
H 0.2575 0.6291 -1.7296
O -0.8043 -0.9623 0.7460
O 0.1789 -0.1380 2.9408
C -1.2977 -0.8447 -1.9999
C -0.3270 -1.9905 -2.1921
C 1.2569 1.9058 3.1539
H 0.0183 -2.3558 -1.2237
Cl 1.6581 3.4514 2.3901
H 0.5890 2.0172 0.4449
H -1.6341 -0.5104 -2.9817
H 2.1851 1.4474 3.4863

### CC(=O)O[C@@H](CC1CC1)c1ccc(F)cc1, C13H15FO2

Harmonic vibrations (cm^-1): 27, 38, 46, 50, 63, 83, 97, 140, 176, 220, 254, 292, 297, 366, 398, 415, 421, 474, 501, 559, 566, 611, 642, 673, 733, 755, 784, 817, 830, 838, 850, 854, 910, 934, 949, 958, 977, 998, 1015, 1034, 1050, 1060, 1072, 1077, 1106, 1112, 1142, 1163, 1176, 1204, 1227, 1234, 1260, 1265, 1278, 1307, 1320, 1323, 1369, 1395, 1410, 1432, 1457, 1474, 1481, 1488, 1492, 1520, 1554, 1646, 1659, 1798, 3035, 3065, 3077, 3094, 3140, 3141, 3148, 3166, 3181, 3185, 3191, 3216, 3216, 3228, 3241
Zero-point energy: 159.4 kcal/mol
Entropy at 298.15 K (vibrations below 60 cm^-1 counted as 60): 532.6 J/(mol K)
Rotational constants (GHz): 0.539, 0.402, 0.270

31
CC(=O)O[C@@H](CC1CC1)c1ccc(F)cc1
C 1.7059 1.9546 -1.9254
C 0.6448 2.3089 -2.7362
H 2.2592 0.8963 -0.1449
C -0.6546 1.9111 -2.4729
H -1.4532 2.2187 -3.1313
C -1.7342 2.0807 3.1240
F 0.8797 3.0725 -3.8165
C -0.6223 1.4656 2.3283
C 0.3124 -2.3039 -0.5102
O -1.0861 0.4729 1.5418
H 0.8206 -0.2604 1.2395
H -2.3230 1.3062 3.6092
H -2.3924 2.6263 2.4500
C -0.1040 -0.1415 0.6760
H -1.6059 -1.3774 -0.2302
H -0.8908 -2.0408 1.2334
C -0.8891 1.1184 -1.3568
C -0.6645 -1.5049 0.3087
H 2.7014 2.2985 -2.1625
C 0.1580 0.7373 -0.5178
H -1.8990 0.8022 -1.1323
H 1.4472 -2.9648 1.2755
H 2.3907 -3.0770 -0.2776
H 0.4962 -4.3650 -1.3220
H 0.5600 -1.8836 -1.4758
H -1.3174 2.7610 3.8579
C 0.2900 -3.8011 -0.4259
C 1.4228 -3.0295 0.1969
H -0.4339 -4.2502 0.2381
C 1.4488 1.1673 -0.8077
O 0.5328 1.8016 2.3669

### CCO[C@@]12CCC[C@@]1(N)CCN[C@@H]2Sc1ccc(C(N)=O)cc1, C17H25N3O2S

Harmonic vibrations (cm^-1): 15, 36, 46, 61, 66, 88, 107, 122, 133, 141, 159, 175, 202, 222, 246, 263, 267, 274, 285, 328, 331, 348, 362, 370, 374, 399, 412, 424, 460, 480, 497, 511, 520, 531, 551, 559, 633, 642, 654, 691, 706, 745, 749, 768, 778, 788, 820, 837, 843, 845, 852, 858, 893, 901, 914, 931, 972, 981, 995, 999, 1015, 1031, 1033, 1064, 1070, 1093, 1105, 1106, 1118, 1136, 1142, 1152, 1156, 1157, 1179, 1182, 1193, 1200, 1212, 1237, 1257, 1266, 1280, 1301, 1306, 1310, 1315, 1328, 1330, 1340, 1351, 1377, 1385, 1401, 1408, 1418, 1427, 1429, 1478, 1487, 1491, 1498, 1499, 1508, 1508, 1516, 1531, 1533, 1601, 1627, 1645, 1657, 1754, 2998, 3001, 3036, 3039, 3046, 3058, 3066, 3076, 3088, 3097, 3102, 3116, 3119, 3126, 3129, 3131, 3176, 3189, 3192, 3209, 3493, 3534, 3578, 3600, 3732
Zero-point energy: 257.7 kcal/mol
Entropy at 298.15 K (vibrations below 60 cm^-1 counted as 60): 648.1 J/(mol K)
Rotational constants (GHz): 0.500, 0.116, 0.109

48
CCO[C@@]12CCC[C@@]1(N)CCN[C@@H]2Sc1ccc(C(N)=O)cc1
C -0.1938 2.0802 -1.4407
H 4.1806 1.6490 -0.2816
H -2.1436 -3.4297 2.3713
C 2.1282 1.8419 -0.9181
C -1.9031 -3.3308 1.3224
C 1.9811 3.2912 -1.3884
C -0.9920 -2.3763 0.8912
H -0.3123 1.4707 2.2904
H 3.2226 -0.6023 -0.1624
H 2.7313 3.5333 -2.1415
H 1.7988 1.2150 -2.8537
C -2.5196 -4.1920 0.4193
H -0.5298 -1.7369 1.6297
C -3.4916 -5.1861 0.9616
H 0.0308 4.2519 -1.5807
H -1.0435 -3.0654 -2.4223
H 3.6825 -0.0875 1.4669
C -0.5844 3.5979 2.4464
H -4.4712 -5.3739 -0.8421
C -1.2858 -3.1380 -1.3704
H -0.2973 1.3346 -2.2268
S 0.4792 -1.1210 -1.1664
C 3.1774 1.5333 0.1376
H -2.6173 -4.7725 -1.6586
C -0.6799 -2.2564 -0.4671
C -0.4737 2.3300 1.6331
N -4.3025 -5.8013 0.0485
H 1.5533 -1.0229 1.5336
C -2.1894 -4.0933 -0.9336
H -1.1941 2.2892 -1.0645
O -3.5457 -5.4548 2.1474
H -0.7776 4.4526 1.8003
H -1.3943 2.1596 1.0644
H -0.3737 0.0478 0.6798
C 0.7280 1.5720 -0.3361
C 2.9956 0.1045 0.6437
H -1.3951 3.5141 3.1690
C 0.5319 3.3572 -1.9425
H 0.5190 3.4047 -3.0308
H 0.3438 3.7765 2.9861
H 2.0981 3.9756 -0.5509
O 0.6328 2.4817 0.7647
N 1.6357 -0.0886 1.1556
H 3.3066 0.9414 -2.3187
C 0.5899 0.1349 0.1817
H 3.0686 2.2340 0.9627
H -5.0367 -6.3672 0.4351
N 2.3319 0.9221 -2.0447

### CCO[C@@]12CCC[C@@]1(N)CCN[C@H]2Sc1ccc(C(N)=O)cc1, C17H25N3O2S

Harmonic vibrations (cm^-1): 14, 35, 45, 60, 68, 90, 101, 122, 134, 143, 160, 175, 202, 215, 237, 250, 254, 268, 290, 319, 337, 346, 362, 372, 385, 400, 405, 413, 456, 471, 497, 507, 522, 529, 539, 551, 630, 641, 657, 704, 710, 746, 766, 771, 785, 803, 836, 837, 842, 850, 860, 868, 898, 916, 918, 928, 971, 986, 995, 1001, 1020, 1032, 1033, 1068, 1074, 1091, 1095, 1107, 1109, 1135, 1138, 1154, 1158, 1162, 1171, 1187, 1192, 1209, 1218, 1220, 1262, 1265, 1281, 1303, 1307, 1314, 1317, 1322, 1333, 1340, 1355, 1368, 1385, 1401, 1403, 1411, 1429, 1435, 1473, 1478, 1487, 1492, 1492, 1506, 1508, 1515, 1532, 1533, 1603, 1628, 1646, 1656, 1755, 2984, 3004, 3023, 3037, 3045, 3054, 3057, 3059, 3069, 3085, 3103, 3117, 3122, 3126, 3128, 3130, 3177, 3193, 3193, 3210, 3487, 3529, 3569, 3598, 3729
Zero-point energy: 257.5 kcal/mol
Entropy at 298.15 K (vibrations below 60 cm^-1 counted as 60): 649.3 J/(mol K)
Rotational constants (GHz): 0.508, 0.116, 0.108

48
CCO[C@@]12CCC[C@@]1(N)CCN[C@H]2Sc1ccc(C(N)=O)cc1
H 1.5308 1.6821 -2.1161
H 1.7108 -0.3135 7.9818
H -3.2448 -1.3229 -3.2208
C 1.3583 1.5430 3.0657
N -1.9936 -1.8041 -0.9405
H 1.7909 1.8372 5.1285
C 1.1343 -0.7398 2.3294
C 0.5859 1.9685 -2.5838
H 1.1541 0.9267 6.9394
H -4.0366 0.4341 -1.8095
S 0.8794 1.3136 0.4318
N 1.6903 0.0885 7.0614
H 0.0931 2.7066 -1.9422
O 2.1022 -1.9675 6.2208
C 1.1217 0.6261 2.0363
H 2.0411 -1.0183 -0.4642
H 1.6550 -2.6564 -2.1154
H 1.3747 -2.2253 3.8651
H -0.6996 -2.9080 -2.9862
C -3.0746 0.6670 -2.2655
C -0.3004 -1.9396 -2.6731
C 0.8100 -2.1546 -1.6451
N 1.2916 -0.8669 -1.1268
H -2.8489 -1.3531 -0.6387
C -1.4078 -1.0806 -2.0815
H -2.3625 0.7646 -0.1795
H -0.1100 2.8497 -4.4179
C -0.7948 0.2527 -1.5745
H 0.1036 -1.4377 -3.5494
C 1.5843 1.1043 4.3605
C 1.3584 -1.1707 3.6297
C 0.2265 -0.0998 -0.4912
C 0.8287 2.5439 -3.9590
H -2.2623 -2.7299 -1.2525
H 0.9730 -1.4755 1.5547
H -0.3398 -0.6776 0.2457
C 1.8053 -0.8029 6.0302
H 1.3631 2.6021 2.8453
C -2.4951 -0.5566 -3.0227
H -3.2438 1.4948 -2.9499
C -2.0325 1.0501 -1.1795
H 0.4356 -2.8011 -0.8421
C 1.5765 -0.2593 4.6590
H -2.0586 -0.2453 -3.9688
H 1.4849 3.4109 -3.8937
H 1.3005 1.7995 -4.5976
H -1.8296 2.1186 -1.1511
O -0.2295 0.8227 -2.7465